Enthalpies of isomers, computed (isolated molecules, 298.15 K)

C14H22N4S (±0.8 kcal/mol)

isomer: ΔH relative to the lowest isomer listed (kcal/mol)
CCN1CC[C@@H](/C=C(\c2cnncn2)C(C)C)SC1: 27.6
CN(C)/C=C/[C@@H]1CCCS[C@H]1CNc1ccnnc1: 23.9
CCN1CC[C@@]2(/C=C/Cc3ncns3)CCCN[C@@H]12: 0.0

C20H36N2O (±0.3 kcal/mol)

CC(C)[C@@H]1CCCC[C@@](C)(/C=N\[C@@]23CCCC[C@H]2COCN3)C1: 15.1
CC(C)[C@@H]1CCCC[C@@](C)(/C=N\[C@@]23CCCC[C@@H]2COCN3)C1: 10.6
CC(C)[C@@H]1CCCC[C@@](C)(/C=N/[C@]23CCCC[C@H]2COCN3)C1: 0.7
CC(C)[C@@H]1CCCC[C@@](C)(/C=N/[C@]23CCCC[C@@H]2COCN3)C1: 0.0

C9H20N3O2P (±0.2 kcal/mol)

CC(=O)N[C@@]1(N)C[C@H]([P@@](C)CCCO)N1: 1.1
CC(=O)N[C@@]1(N)C[C@H]([P@](C)CCCO)N1: 0.2
CC(=O)N[C@@]1(N)C[C@@H]([P@@](C)CCCO)N1: 0.1
CC(=O)N[C@@]1(N)C[C@@H]([P@](C)CCCO)N1: 0.0

C10H24N2OSSi (±0.2 kcal/mol)

CO[C@@]1(N)C[C@H](N)[C@H]([Si](C)(C)C)CCS1: 1.5
CO[C@@]1(N)C[C@@H](N)[C@@H]([Si](C)(C)C)CCS1: 1.3
CO[C@@]1(N)C[C@H](N)[C@@H]([Si](C)(C)C)CCS1: 0.3
CO[C@@]1(N)C[C@@H](N)[C@H]([Si](C)(C)C)CCS1: 0.0

C11H11NO2 (±0.2 kcal/mol)

COC(=O)/C=C\C=C/c1ccncc1: 4.1
COC(=O)/C=C/C=C\c1ccncc1: 2.6
COC(=O)/C=C\C=C\c1ccncc1: 0.9
COC(=O)/C=C/C=C/c1ccncc1: 0.0

C14H12 (±0.2 kcal/mol)

C1=C[C@@H]2C(=C1)C=C[C@@H]2c1ccccc1: 0.5
C1=C[C@@H]2C(=C1)C=C[C@H]2c1ccccc1: 0.0

C17H21NOS (±0.9 kcal/mol)

CC(C)c1ccc(N[C@@H]2CCS2)c(C#CC2COC2)c1: 72.8
C=C[C@@]12CC[C@@H](N)C[C@H]1SCc1cc(C=O)cc(C)c12: 12.2
CSc1ccc2cc(COC3CCNCC3)ccc2c1: 5.7
OCCc1ccccc1CS[C@@H]1CCc2[nH]ccc2C1: 0.0

C11H22N2O (±0.2 kcal/mol)

NC[C@@H]1CC[C@@H]1CO[C@@H]1CCCNC1: 5.9
NC[C@@H]1CC[C@@H]1CO[C@H]1CCCNC1: 4.7
NC[C@@H]1CC[C@H]1CO[C@H]1CCCNC1: 3.5
NC[C@@H]1CC[C@H]1CO[C@@H]1CCCNC1: 0.0